## Reaction energies (calculated, gas phase, 298.15 K, machine-learned potential, ±0.8 kcal/mol)

| reaction | type | reaction enthalpy (kcal/mol) | Gibbs energy of reaction (kcal/mol) |
| --- | --- | --- | --- |
| COC1CC(C(C)=O)CCC1=O + ClCl ⇌ COC1CC(Cl)(C(C)=O)CCC1=O + Cl | chlorination of a saturated carbon | -31.0 | -29.4 |
| COC1CC(C(C)=O)CCC1=O + NO ⇌ COC1CC(C(C)=NO)CCC1=O + O | oxime formation | -11.0 | -9.2 |
| COC1CC(C(C)=O)CCC1=O + CO ⇌ COC1CC(C(C)(O)OC)CCC1=O | addition of methanol to the carbonyl group | -9.0 | 5.2 |
| COC1CC(C(C)=O)CCC1=O + C ⇌ CC=O + COC1CC(C)CCC1=O | exchange of groups with methane | 8.3 | 6.5 |
| COC1CC(C(C)=O)CCC1=O + [H][H] ⇌ COC1CC(C(C)=O)CCC1O | hydrogenation of the C=O bond | -18.3 | -9.3 |
| COC1CC(C(C)=O)CCC1=O + CN ⇌ CN=C1CCC(C(C)=O)CC1OC + O | imine formation with methylamine | -0.6 | 0.8 |
| COC1CC(C(C)=O)CCC1=O + O ⇌ COC1CC(C(C)=O)CCC1(O)O | hydration of the carbonyl group | -8.9 | 3.4 |
| COC1CC(C(C)=O)CCC1=O + NO ⇌ COC1CC(C(C)=O)CCC1=NO + O | oxime formation | -9.5 | -7.4 |